Bonds broken and formed (computed, isolated molecules, 298.15 K, bond dissociation enthalpies in kcal/mol, machine-learned potential, ±0.4 kcal/mol)

N#CCC(=O)CO + hydrogen ([H][H]) → hydrogen cyanide (C#N) + CC(=O)CO
Broken: C-C in N#CCC(=O)CO 111.2, H-H in hydrogen ([H][H]) 104.1
Formed: C-H in hydrogen cyanide (C#N) 126.3, C-H in CC(=O)CO 96.4
ΔH = 215.3 - 222.7 = -7.4 kcal/mol